Enthalpies of isomers, computed (isolated molecules, 298.15 K)

C10H11NO3 (±1 kJ/mol)

isomer	relative enthalpy (kJ/mol)
COc1ccnc2c1[C@H](C(=O)O)[C@@H]2C	0.6
COc1ccnc2c1[C@H](C(=O)O)[C@H]2C	0.0

C9H13NO4 (±1 kJ/mol)

isomer	relative enthalpy (kJ/mol)
COC(=O)[C@H]1C[C@@H](C(N)=O)CCC1=O	1.9
COC(=O)[C@H]1C[C@H](C(N)=O)CCC1=O	0.0

C5H11FN4OS (±0.9 kJ/mol)

isomer	relative enthalpy (kJ/mol)
NC[C@H]1[C@@H](F)S[C@H](N)N1/C=N/O	10.0
NC[C@H]1[C@H](F)S[C@@H](N)N1/C=N\O	8.7
NC[C@H]1[C@H](F)S[C@@H](N)N1/C=N/O	1.3
NC[C@H]1[C@H](F)S[C@H](N)N1/C=N/O	0.0

C13H17F (±3 kJ/mol)

isomer	relative enthalpy (kJ/mol)
F[C@H](CCc1ccccc1)C1CCC1	103.7
CC(C)(C)c1cccc(/C=C/CF)c1	80.0
CC(C)(C)/C=C/c1cccc(CF)c1	76.2
CC(C)(C)C/C=C/c1cccc(F)c1	64.9
CC[C@H]1CC[C@H](c2ccc(F)cc2)C1	33.1
F[C@H]1CCC[C@H](Cc2ccccc2)C1	0.4
F[C@H]1CCCC[C@H]1Cc1ccccc1	0.0
F[C@@H]1CC[C@H](Cc2ccccc2)CC1	0.0

C14H17NO (±1.1 kJ/mol)

isomer	relative enthalpy (kJ/mol)
Nc1ccc(/C=C/C=C\C=C\CCO)cc1	8.3
Nc1ccc(/C=C/C=C\C=C/CCO)cc1	6.9
Nc1ccc(/C=C/C=C/C=C/CCO)cc1	3.0
Nc1ccc(/C=C/C=C/C=C\CCO)cc1	0.0

C7H9F2N3 (±2 kJ/mol)

isomer	relative enthalpy (kJ/mol)
CC(C)c1nncc(C(F)F)n1	2.3
CC(C)c1ncc(C(F)F)nn1	0.0